Calculated positions (Å), molecules relaxed and distorted. Atoms in the order of the SMILES, hydrogens last

# C=CO[C@@H](/C=C/c1ccc(F)cc1)CF

120.5 kJ/mol higher:
atom x y z
C1 -1.363 3.110 -0.338
C2 -0.090 3.315 -0.007
O3 0.659 2.636 0.903
C4 -0.004 1.686 1.718
C5 -0.177 0.346 1.068
C6 0.186 -0.114 -0.032
C7 0.176 -1.265 -0.807
C8 -0.147 -2.440 -0.120
C9 -0.236 -3.655 -0.783
C10 0.006 -3.688 -2.147
F11 -0.070 -4.866 -2.788
C12 0.335 -2.554 -2.862
C13 0.421 -1.347 -2.180
C14 0.872 1.585 2.957
F15 0.284 0.705 3.850
H16 -1.967 2.321 0.080
H17 -1.807 3.760 -1.075
H18 0.506 4.091 -0.466
H19 -0.979 2.081 2.023
H20 -0.691 -0.387 1.677
H21 0.764 0.821 -0.726
H22 -0.315 -2.413 0.946
H23 -0.476 -4.569 -0.261
H24 0.521 -2.623 -3.924
H25 0.679 -0.447 -2.725
H26 0.962 2.556 3.439
H27 1.856 1.203 2.693

Relaxed:
atom x y z
C1 -1.363 3.110 -0.338
C2 -0.090 3.315 -0.007
O3 0.659 2.636 0.903
C4 -0.004 1.686 1.718
C5 -0.177 0.346 1.068
C6 0.281 0.041 -0.148
C7 0.176 -1.265 -0.807
C8 -0.147 -2.440 -0.120
C9 -0.236 -3.655 -0.783
C10 0.006 -3.688 -2.147
F11 -0.070 -4.866 -2.788
C12 0.335 -2.554 -2.862
C13 0.421 -1.347 -2.180
C14 0.872 1.585 2.957
F15 0.284 0.705 3.850
H16 -1.967 2.321 0.080
H17 -1.807 3.760 -1.075
H18 0.506 4.091 -0.466
H19 -0.979 2.081 2.023
H20 -0.691 -0.387 1.677
H21 0.764 0.821 -0.726
H22 -0.315 -2.413 0.946
H23 -0.476 -4.569 -0.261
H24 0.521 -2.623 -3.924
H25 0.679 -0.447 -2.725
H26 0.962 2.556 3.439
H27 1.856 1.203 2.693

# O=C1N[C@@H](c2ccc(F)cc2)[C@@H]1F

840.9 kJ/mol higher:
atom x y z
O1 -3.741 2.023 -0.541
C2 -2.501 1.437 -0.085
N3 -2.087 0.584 0.599
C4 -0.760 1.038 0.558
C5 0.380 -0.101 0.357
C6 -0.122 -1.197 -0.400
C7 0.700 -2.032 -0.910
C8 2.063 -2.067 -0.254
F9 2.998 -3.050 -0.931
C10 2.542 -1.038 0.371
C11 1.447 -0.035 0.761
C12 -1.158 2.075 -0.476
F13 -0.724 3.291 -0.199
H14 -2.657 0.224 1.397
H15 -0.322 1.526 1.312
H16 -1.056 -1.222 -0.800
H17 0.438 -2.982 -1.632
H18 3.743 -0.907 0.765
H19 1.831 0.777 1.319
H20 -0.850 1.554 -1.630

Relaxed:
atom x y z
O1 -3.688 1.938 -0.403
C2 -2.583 1.589 -0.100
N3 -2.094 0.649 0.769
C4 -0.682 1.023 0.641
C5 0.269 -0.080 0.285
C6 -0.138 -1.149 -0.511
C7 0.759 -2.143 -0.877
C8 2.067 -2.049 -0.434
F9 2.938 -3.009 -0.780
C10 2.505 -1.005 0.359
C11 1.592 -0.020 0.717
C12 -1.142 1.984 -0.494
F13 -0.830 3.298 -0.308
H14 -2.564 0.062 1.439
H15 -0.313 1.600 1.490
H16 -1.167 -1.210 -0.840
H17 0.461 -2.980 -1.491
H18 3.532 -0.975 0.687
H19 1.915 0.804 1.340
H20 -0.839 1.675 -1.492

# COc1ccc([C@@H]2C=C2OC(C)=O)cc1

225.9 kJ/mol higher:
atom x y z
C1 4.042 2.446 0.741
O2 3.176 2.956 1.535
C3 1.852 1.796 1.347
C4 0.709 2.048 2.106
C5 -0.379 1.196 2.021
C6 -0.361 0.077 1.184
C7 -1.556 -0.816 1.108
C8 -1.417 -2.292 0.695
C9 -1.941 -1.478 -0.154
O10 -2.433 -1.190 -1.376
C11 -2.429 -2.224 -2.291
C12 -2.982 -1.746 -3.595
O13 -2.025 -3.318 -2.033
C14 0.786 -0.162 0.437
C15 1.891 0.684 0.511
H16 3.835 2.461 -0.331
H17 4.728 3.249 0.987
H18 4.492 1.488 1.009
H19 0.697 2.913 2.754
H20 -1.262 1.400 2.614
H21 -2.338 -0.551 1.816
H22 -1.038 -3.254 0.977
H23 -3.962 -1.301 -3.439
H24 -2.330 -0.976 -4.000
H25 -3.048 -2.581 -4.282
H26 0.828 -1.025 -0.214
H27 2.764 0.465 -0.085

Relaxed:
atom x y z
C1 4.042 2.446 0.741
O2 2.870 2.689 1.492
C3 1.852 1.796 1.347
C4 0.709 2.048 2.106
C5 -0.379 1.196 2.021
C6 -0.361 0.077 1.184
C7 -1.556 -0.816 1.108
C8 -1.417 -2.292 0.695
C9 -1.941 -1.478 -0.154
O10 -2.433 -1.190 -1.376
C11 -2.429 -2.224 -2.291
C12 -2.982 -1.746 -3.595
O13 -2.025 -3.318 -2.033
C14 0.786 -0.162 0.437
C15 1.891 0.684 0.511
H16 3.835 2.461 -0.331
H17 4.728 3.249 0.987
H18 4.492 1.488 1.009
H19 0.697 2.913 2.754
H20 -1.262 1.400 2.614
H21 -2.338 -0.551 1.816
H22 -1.038 -3.254 0.977
H23 -3.962 -1.301 -3.439
H24 -2.330 -0.976 -4.000
H25 -3.048 -2.581 -4.282
H26 0.828 -1.025 -0.214
H27 2.764 0.465 -0.085

# C=C[C@@H](N/C=C/OC(C)=O)C(=O)O

66.3 kJ/mol higher:
atom x y z
C1 0.448 -2.116 1.427
C2 0.205 -2.111 0.120
C3 -1.051 -1.536 -0.499
N4 -0.819 -0.624 -1.591
C5 -0.086 0.616 -1.488
C6 0.188 1.074 -0.191
O7 0.804 2.323 -0.180
C8 1.134 2.824 1.031
C9 1.815 4.150 0.880
O10 0.914 2.263 2.072
C11 -1.864 -2.688 -1.050
O12 -1.810 -3.072 -2.188
O13 -2.621 -3.266 -0.106
H14 -0.254 -1.689 2.130
H15 1.356 -2.543 1.827
H16 0.916 -2.533 -0.582
H17 -1.636 -1.037 0.278
H18 -0.651 -1.088 -2.469
H19 0.137 1.095 -2.279
H20 0.011 0.637 0.776
H21 1.986 4.578 1.861
H22 1.202 4.817 0.276
H23 2.764 4.012 0.365
H24 -3.056 -4.021 -0.525

Relaxed:
atom x y z
C1 0.448 -2.116 1.427
C2 0.205 -2.111 0.120
C3 -1.051 -1.536 -0.499
N4 -0.819 -0.624 -1.591
C5 -0.116 0.552 -1.380
C6 0.188 1.074 -0.191
O7 0.804 2.323 -0.180
C8 1.134 2.824 1.031
C9 1.815 4.150 0.880
O10 0.914 2.263 2.072
C11 -1.864 -2.688 -1.050
O12 -1.810 -3.072 -2.188
O13 -2.621 -3.266 -0.106
H14 -0.254 -1.689 2.130
H15 1.356 -2.543 1.827
H16 0.916 -2.533 -0.582
H17 -1.636 -1.037 0.278
H18 -0.651 -1.088 -2.469
H19 0.137 1.095 -2.279
H20 0.011 0.637 0.776
H21 1.986 4.578 1.861
H22 1.202 4.817 0.276
H23 2.764 4.012 0.365
H24 -3.056 -4.021 -0.525

# [N-]=[N+]=NCC[N+](=O)[O-]

681.0 kJ/mol higher:
atom x y z
N1 2.979 -0.529 1.008
N2 2.042 -0.324 1.035
N3 0.615 0.217 1.410
C4 -0.359 -0.612 0.774
C5 -1.171 0.279 -0.108
N6 -0.224 0.539 -1.567
O7 0.707 -0.424 -1.489
O8 -0.570 1.361 -2.388
H9 -1.095 -0.594 1.707
H10 0.084 -1.398 0.486
H11 -1.334 1.236 0.053
H12 -1.883 -0.120 -0.443

Relaxed:
atom x y z
N1 2.968 -0.422 0.876
N2 1.898 -0.103 1.060
N3 0.787 0.357 1.350
C4 -0.349 -0.429 0.851
C5 -1.039 0.295 -0.277
N6 -0.185 0.365 -1.507
O7 0.741 -0.425 -1.609
O8 -0.499 1.200 -2.337
H9 -1.061 -0.522 1.670
H10 -0.043 -1.426 0.538
H11 -1.271 1.324 -0.024
H12 -1.949 -0.215 -0.587

# O=C[C@@H](/C=C\[C@H]1CO1)[N+](=O)[O-]

103.5 kJ/mol higher:
atom x y z
O1 -1.694 -1.329 1.073
C2 -1.660 -1.108 -0.101
C3 -1.225 0.134 -0.680
C4 0.189 0.001 -1.128
C5 1.272 0.110 -0.246
C6 1.177 0.485 1.123
C7 2.226 -0.051 2.130
O8 2.220 1.287 1.589
N9 -2.017 0.511 -1.892
O10 -2.625 1.469 -1.814
O11 -1.960 -0.345 -2.792
H12 -2.064 -1.822 -0.794
H13 -1.316 1.033 -0.028
H14 0.417 -0.407 -2.165
H15 2.299 -0.107 -0.702
H16 0.215 0.851 1.450
H17 1.934 -0.130 3.105
H18 2.931 -0.778 1.740

Relaxed:
atom x y z
O1 -1.656 -1.302 1.114
C2 -1.727 -1.116 -0.070
C3 -1.199 0.175 -0.693
C4 0.228 -0.018 -1.117
C5 1.267 0.133 -0.291
C6 1.195 0.513 1.128
C7 2.156 -0.052 2.082
O8 2.308 1.282 1.604
N9 -2.038 0.500 -1.889
O10 -2.672 1.540 -1.870
O11 -2.042 -0.327 -2.790
H12 -2.128 -1.861 -0.774
H13 -1.331 0.992 0.009
H14 0.377 -0.349 -2.135
H15 2.266 -0.039 -0.673
H16 0.236 0.826 1.521
H17 1.866 -0.141 3.120
H18 2.899 -0.753 1.725

# O=C(O)CCCCBr

Relaxed:
atom x y z
O1 0.157 -0.465 2.301
C2 1.180 -0.180 1.733
O3 2.273 0.260 2.390
C4 1.427 -0.278 0.253
C5 0.171 -0.580 -0.546
C6 -0.813 0.581 -0.552
C7 -2.088 0.286 -1.310
Br8 -1.766 0.048 -3.221
H9 2.040 0.272 3.327
H10 2.178 -1.059 0.114
H11 1.898 0.651 -0.073
H12 -0.316 -1.463 -0.130
H13 0.456 -0.818 -1.570
H14 -0.341 1.472 -0.971
H15 -1.101 0.813 0.476
H16 -2.555 -0.636 -0.978
H17 -2.800 1.101 -1.245

177.7 kJ/mol higher:
atom x y z
O1 0.152 -0.531 2.349
C2 1.263 -0.202 1.800
O3 2.326 0.305 2.331
C4 1.458 -0.325 0.248
C5 0.175 -0.589 -0.573
C6 -0.861 0.551 -0.532
C7 -2.064 0.185 -1.286
Br8 -1.702 -0.023 -3.169
H9 2.021 0.256 3.281
H10 2.196 -1.004 0.083
H11 1.942 0.635 -0.136
H12 -0.264 -1.406 -0.100
H13 0.543 -0.863 -1.556
H14 -0.326 1.452 -0.942
H15 -1.065 0.749 0.435
H16 -2.496 -0.560 -0.970
H17 -2.872 1.020 -1.269